Electron affinities of radicals, calculated (isolated molecules, 298.15 K, ±2 kJ/mol)

radical	anion	electron affinity (kJ/mol)
C1COC2C[N]CC2C1	C1COC2C[N-]CC2C1	56
[NH]Nc1cncnn1	[NH-]Nc1cncnn1	123
N[N]c1cncnn1	N[N-]c1cncnn1	183
[CH2]S(=O)CC(=N)C1CO1	[CH2-]S(=O)CC(=N)C1CO1	200
[CH2]C(=O)C=CN=[N+]=[N-]	[CH2-]C(=O)C=CN=[N+]=[N-]	216
[CH2]C(=O)Oc1cc(Br)[nH]n1	[CH2-]C(=O)Oc1cc(Br)[nH]n1	217
O=C(OCF)[C](O)C(F)(F)F	O=C(OCF)[C-](O)C(F)(F)F	224
CS(=O)[CH]C(=N)C1CO1	CS(=O)[CH-]C(=N)C1CO1	229
CC(=O)O[CH]C(=O)CC(O)F	CC(=O)O[CH-]C(=O)CC(O)F	256
CC(=O)OCC(=O)[CH]C(O)F	CC(=O)OCC(=O)[CH-]C(O)F	286
CC(=O)OCC(=O)CC([O])F	CC(=O)OCC(=O)CC([O-])F	324
[O]C(C(=O)OCF)C(F)(F)F	O=C(OCF)C([O-])C(F)(F)F	329
CC(=O)OC1=N[N]C(Br)=C1	CC(=O)Oc1cc(Br)[n-]n1	335